Distorted molecules, calculated positions (Å), relaxed positions (Å), forces (meV/Å, ±9) and work on the way back, half of force times distance (meV). Atoms in the order of the SMILES, hydrogens last

C=CC(C=C)OC(=O)CSC:

atom  x (Å)   y (Å)   z (Å)   x0 (Å)  y0 (Å)  z0 (Å)  Fx (meV/Å)  Fy (meV/Å)  Fz (meV/Å)  work (meV)
C1    -1.808  0.383   -1.041  -1.856  0.468   -1.039  -3928       5593        2026        334
C2    -1.258  -0.648  -1.510  -1.197  -0.623  -1.421  5285        316         3206        308
C3    0.200   -0.821  -1.058  0.255   -0.894  -1.157  -1184       -2642       -5741       348
C4    0.899   -0.824  -2.383  1.047   -0.910  -2.428  2516        -7783       -485        532
C5    1.536   -1.940  -2.981  1.615   -2.010  -2.914  -4621       546         6697        23
O6    0.795   0.139   -0.411  0.824   0.139   -0.330  736         3768        5015        214
C7    0.642   -0.050  1.025   0.713   -0.042  0.996   4025        5205        -3859       220
O8    0.239   -1.021  1.429   0.237   -1.020  1.516   -3127       -5805       3044        133
C9    1.287   1.047   1.782   1.223   1.151   1.756   -3867       4241        -8017       448
S10   -0.112  2.379   1.994   -0.095  2.371   1.963   1517        -888        -506        24
C11   -1.273  1.410   2.943   -1.214  1.430   3.016   3249        4701        5484        343
H12   -1.349  1.220   -0.387  -1.376  1.257   -0.477  -362        -1700       -1353       34
H13   -2.877  0.552   -1.240  -2.902  0.589   -1.282  414         90          114         -6
H14   -1.659  -1.461  -1.885  -1.700  -1.399  -1.987  -2106       -3419       -2310       55
H15   0.363   -1.746  -0.583  0.359   -1.847  -0.639  -144        -1414       424         60
H16   1.148   -0.024  -2.885  1.107   0.033   -2.959  449         4839        -1967       201
H17   1.484   -2.953  -2.510  1.553   -2.951  -2.383  -331        943         -16         -11
H18   2.134   -2.008  -3.746  2.153   -2.000  -3.850  2798        757         -4442       261
H19   2.058   1.549   1.163   2.013   1.651   1.202   -697        -229        144         7
H20   1.674   0.864   2.608   1.585   0.827   2.729   2886        -2233       7574        371
H21   -1.559  0.608   2.489   -1.559  0.529   2.516   -1870       -4845       -2603       156
H22   -2.060  2.107   3.184   -2.061  2.082   3.219   -519        -4          -194        -3
H23   -0.770  1.207   4.002   -0.728  1.170   3.953   -1115       -36         -2236       32

Sum of the work: 4083 meV. Energy above the relaxed shape: 4014 meV

C=C[C@H](N)C(=O)NCCC#N:

atom  x (Å)   y (Å)   z (Å)   x0 (Å)  y0 (Å)  z0 (Å)  Fx (meV/Å)  Fy (meV/Å)  Fz (meV/Å)  work (meV)
C1    1.729   -2.040  2.056   1.822   -2.067  2.002   653         -1659       -1172       84
C2    1.707   -1.856  0.736   1.700   -1.842  0.696   -1326       2512        1455        -7
C3    1.480   -0.511  0.106   1.533   -0.489  0.061   5059        689         -680        157
N4    1.723   0.611   1.039   1.657   0.591   1.031   -6101       1042        -4760       210
C5    0.223   -0.422  -0.632  0.156   -0.472  -0.603  491         5250        11749       23
O6    -0.042  -0.990  -1.526  -0.047  -1.032  -1.669  -2085       -7403       -13359      1116
N7    -0.801  0.118   0.091   -0.803  0.174   0.090   3340        3907        4439        104
C8    -2.017  0.314   -0.533  -2.138  0.297   -0.437  -4390       -643        4223        474
C9    -2.229  1.224   -1.687  -2.200  1.270   -1.620  -3801       -1569       942         -60
C10   -1.701  2.410   -1.279  -1.712  2.592   -1.233  3982        15334       3496        1454
N11   -1.338  3.667   -0.948  -1.305  3.618   -0.886  -2928       -10914      -2723       135
H12   1.881   -3.086  2.325   1.932   -3.073  2.377   -84         481         636         18
H13   1.721   -1.248  2.764   1.801   -1.266  2.727   -169        344         495         -19
H14   1.698   -2.604  0.031   1.696   -2.666  -0.005  153         -1918       -1143       80
H15   2.332   -0.522  -0.734  2.243   -0.419  -0.769  -1638       217         1233        62
H16   1.613   1.476   0.432   1.755   1.477   0.551   1157        -1226       1854        192
H17   2.470   0.430   1.548   2.491   0.462   1.586   4457        -37         2473        93
H18   -0.457  0.709   1.004   -0.517  0.647   0.932   -1350       -1747       -3160       208
H19   -2.763  0.604   0.291   -2.792  0.633   0.364   1173        373         -791        -40
H20   -2.441  -0.644  -0.611  -2.477  -0.678  -0.783  -467        -1519       -1600       172
H21   -3.437  1.327   -1.845  -3.221  1.358   -1.987  3232        -501        -419        371
H22   -1.539  0.836   -2.336  -1.577  0.885   -2.426  643         -1011       -3188       106

Sum of the work: 4933 meV. Energy above the relaxed shape: 5113 meV